Computed enthalpies of isomers (gas phase, 298.15 K)

C12H16N4 (±0.03 eV):

isomer,enthalpy above the lowest of these (eV)
CC(C)NCNc1ccnc2cccnc12,0.000
N#Cc1ncnc2c1CCC[C@H](CN)CC2,0.587
Cc1cn(/C=C(\c2ccn[nH]2)C(C)C)cn1,1.007
NCc1cnnn1CCCc1ccccc1,1.059
C=C[C@H](C)[C@@](C)(N)c1cncc2c[nH]nc12,1.245
C(=N\C1CC1)/[C@H]1CCc2ncncc2NC1,1.589
CC(C)(C)c1ccc(NN)c2cnncc12,1.861
Cn1cc2c3c(nnc2n1)C[C@H]3C(C)(C)C,2.656

C9H16O (±0.02 eV):

isomer,enthalpy above the lowest of these (eV)
CC[C@@H]1CC[C@@H](C=O)CC1,0.000
O[C@@H]1CC[C@@H](C2CC2)CC1,0.704
C=CCC[C@H](CO)C1CC1,1.748

C11H19NO3S2 (±0.012 eV):

isomer,enthalpy above the lowest of these (eV)
CSC[C@H]1SCC[C@H](C(C)=O)C[C@H]1C[N+](=O)[O-],0.000
CSC[C@H]1SCC[C@@H](C(C)=O)C[C@H]1C[N+](=O)[O-],0.051
CSC[C@H]1SCC[C@H](C(C)=O)C[C@@H]1C[N+](=O)[O-],0.057
CSC[C@H]1SCC[C@@H](C(C)=O)C[C@@H]1C[N+](=O)[O-],0.063

C5H10Si (±0.007 eV):

isomer,enthalpy above the lowest of these (eV)
C=C/C=C(\C)[SiH3],0.000
C=C/C=C(/C)[SiH3],0.007

C3H6BF2NO2 (±0.018 eV):

isomer,enthalpy above the lowest of these (eV)
OB(O)/C=N/CC(F)F,0.000
OB(O)C/N=C/C(F)F,0.073

C9H12OSi (±0.009 eV):

isomer,enthalpy above the lowest of these (eV)
[SiH3][C@H](c1ccccc1)[C@H]1CO1,0.000
[SiH3][C@H](c1ccccc1)[C@@H]1CO1,0.024

C6H14N2O2S (±0.009 eV):

isomer,enthalpy above the lowest of these (eV)
N[C@H]1CCC[C@@H](S(N)(=O)=O)C1,0.000
N[C@H]1CCC[C@H](S(N)(=O)=O)C1,0.005

C10H21N3O3S2 (±0.012 eV):

isomer,enthalpy above the lowest of these (eV)
CO[C@H]1N[C@H]2CS[C@H](N(C)C)[C@@H]2C[C@@H]1S(N)(=O)=O,0.000
CO[C@H]1N[C@H]2CS[C@H](N(C)C)[C@H]2C[C@H]1S(N)(=O)=O,0.000
CO[C@H]1N[C@H]2CS[C@H](N(C)C)[C@H]2C[C@@H]1S(N)(=O)=O,0.018
CO[C@H]1N[C@H]2CS[C@H](N(C)C)[C@@H]2C[C@H]1S(N)(=O)=O,0.044